Computed geometry and vibrations (isolated molecules, Å, at the energy minimum)

C[S@@](=O)[C@@H]1CC[C@H](c2ccc([N+](=O)[O-])cc2)C1=O, C12H13NO4S

31
C12H13NO4S
C -2.816 -2.667 -1.307
S -1.657 -2.625 0.057
O -1.600 -3.984 0.640
C -0.153 -2.443 -0.994
C 1.072 -2.768 -0.149
C 1.376 -1.454 0.579
C 1.106 -0.370 -0.474
C 0.809 1.004 0.048
C -0.324 1.223 0.836
C -0.606 2.483 1.340
C 0.264 3.522 1.046
N -0.024 4.859 1.580
O 0.767 5.754 1.321
O -1.035 4.994 2.253
C 1.392 3.344 0.265
C 1.656 2.074 -0.234
C -0.025 -0.963 -1.321
O -0.718 -0.355 -2.098
H -3.814 -2.712 -0.879
H -2.689 -1.766 -1.905
H -2.613 -3.564 -1.890
H -0.298 -3.065 -1.876
H 0.888 -3.604 0.523
H 1.898 -3.037 -0.809
H 0.694 -1.325 1.421
H 2.392 -1.408 0.966
H 1.966 -0.319 -1.151
H -0.997 0.403 1.055
H -1.477 2.670 1.947
H 2.039 4.182 0.059
H 2.530 1.916 -0.850

Harmonic vibrations (cm^-1): 23, 28, 47, 60, 71, 101, 139, 157, 190, 221, 240, 251, 284, 301, 319, 360, 366, 417, 426, 472, 501, 530, 570, 586, 628, 641, 665, 705, 707, 714, 766, 827, 851, 854, 870, 882, 905, 945, 964, 967, 981, 987, 998, 1035, 1050, 1075, 1112, 1120, 1134, 1139, 1145, 1187, 1202, 1208, 1232, 1268, 1298, 1305, 1334, 1335, 1345, 1348, 1369, 1386, 1450, 1462, 1472, 1497, 1508, 1538, 1586, 1651, 1656, 1785, 3020, 3042, 3054, 3060, 3104, 3119, 3125, 3152, 3162, 3174, 3188, 3235, 3235
Zero-point energy: 625 kJ/mol
Entropy at 298.15 K (vibrations below 60 cm^-1 counted as 60): 548.0 J/(mol K)
Rotational constants (GHz): 0.898, 0.175, 0.164

C[S@@](=O)[C@H]1CC[C@H](c2ccc([N+](=O)[O-])cc2)C1=O, C12H13NO4S

31
C12H13NO4S
C -3.209 2.279 2.001
S -2.067 3.149 0.931
O -0.755 3.187 1.626
C -1.893 1.885 -0.375
C -0.952 2.424 -1.462
C 0.059 1.294 -1.712
C 0.242 0.666 -0.332
C 0.949 -0.651 -0.221
C 1.367 -1.365 -1.343
C 2.007 -2.591 -1.210
C 2.222 -3.090 0.063
N 2.901 -4.383 0.212
O 3.236 -4.967 -0.808
O 3.089 -4.797 1.346
C 1.823 -2.406 1.202
C 1.186 -1.185 1.050
C -1.189 0.654 0.192
O -1.699 -0.173 0.903
H -2.780 1.328 2.304
H -4.148 2.132 1.471
H -3.363 2.929 2.859
H -2.893 1.630 -0.725
H -0.421 3.301 -1.086
H -1.489 2.716 -2.361
H 0.991 1.657 -2.139
H -0.367 0.560 -2.399
H 0.737 1.407 0.313
H 1.203 -0.968 -2.334
H 2.338 -3.154 -2.068
H 2.013 -2.830 2.175
H 0.863 -0.639 1.925

Harmonic vibrations (cm^-1): 25, 35, 48, 57, 68, 97, 136, 176, 182, 209, 228, 246, 273, 286, 319, 371, 386, 417, 423, 461, 493, 524, 546, 573, 640, 671, 676, 706, 709, 735, 758, 800, 848, 856, 866, 888, 897, 942, 955, 974, 984, 996, 1008, 1025, 1036, 1083, 1098, 1125, 1132, 1135, 1150, 1187, 1203, 1215, 1235, 1275, 1298, 1318, 1331, 1340, 1348, 1361, 1385, 1389, 1443, 1454, 1466, 1493, 1513, 1539, 1584, 1652, 1655, 1793, 2992, 3045, 3048, 3055, 3094, 3118, 3128, 3152, 3170, 3199, 3203, 3235, 3236
Zero-point energy: 625 kJ/mol
Entropy at 298.15 K (vibrations below 60 cm^-1 counted as 60): 549.5 J/(mol K)
Rotational constants (GHz): 1.099, 0.162, 0.150

COc1nc[nH]c1C(F)(F)F, C5H5F3N2O

16
C5H5F3N2O
C -2.534 -0.669 0.675
O -1.329 -0.870 -0.062
C -0.360 0.015 0.185
N -0.474 1.039 1.071
C 0.686 1.668 1.020
N 1.533 1.095 0.145
C 0.878 0.017 -0.413
C 1.503 -0.864 -1.420
F 1.582 -2.137 -1.020
F 2.759 -0.447 -1.670
F 0.849 -0.872 -2.585
H -2.348 -0.748 1.744
H -3.205 -1.454 0.347
H -2.958 0.309 0.459
H 0.949 2.535 1.599
H 2.470 1.384 -0.074

Harmonic vibrations (cm^-1): 7, 71, 121, 129, 175, 262, 300, 346, 378, 409, 523, 525, 570, 628, 679, 699, 747, 766, 829, 956, 1029, 1096, 1145, 1181, 1186, 1188, 1207, 1225, 1318, 1345, 1431, 1472, 1497, 1504, 1512, 1554, 1659, 3056, 3134, 3174, 3273, 3671
Zero-point energy: 287 kJ/mol
Entropy at 298.15 K (vibrations below 60 cm^-1 counted as 60): 412.8 J/(mol K)
Rotational constants (GHz): 1.733, 0.915, 0.671

O/N=C/c1ccccc1NO, C7H8N2O2

19
C7H8N2O2
O 1.454 3.167 -1.636
N 1.198 2.085 -0.784
C 0.289 1.334 -1.285
C -0.229 0.146 -0.621
C -1.267 -0.532 -1.271
C -1.871 -1.646 -0.714
C -1.435 -2.095 0.529
C -0.401 -1.452 1.192
C 0.222 -0.338 0.626
N 1.329 0.248 1.238
O 1.344 0.064 2.643
H 2.160 3.632 -1.181
H -0.140 1.597 -2.249
H -1.604 -0.157 -2.228
H -2.672 -2.151 -1.234
H -1.901 -2.955 0.988
H -0.070 -1.798 2.158
H 1.416 1.237 1.035
H 2.179 -0.386 2.795

Harmonic vibrations (cm^-1): 90, 116, 159, 169, 226, 267, 324, 350, 366, 383, 388, 483, 524, 556, 599, 657, 725, 758, 768, 868, 876, 913, 953, 978, 994, 995, 1040, 1069, 1146, 1176, 1229, 1264, 1301, 1329, 1343, 1397, 1448, 1478, 1501, 1541, 1624, 1658, 1672, 3120, 3178, 3190, 3212, 3232, 3509, 3822, 3842
Zero-point energy: 388 kJ/mol
Entropy at 298.15 K (vibrations below 60 cm^-1 counted as 60): 406.1 J/(mol K)
Rotational constants (GHz): 1.569, 0.879, 0.567

O=C1C[C@@H](CO)CCN1C1CC1, C9H15NO2

27
C9H15NO2
O -2.521 0.620 -0.376
C -1.371 0.224 -0.304
C -0.837 -0.784 -1.303
C 0.306 -1.649 -0.794
C 0.883 -2.477 -1.921
O 1.887 -3.323 -1.379
C 1.346 -0.748 -0.152
C 0.731 0.005 1.007
N -0.485 0.719 0.621
C -1.003 1.640 1.590
C -1.425 2.993 1.128
C -0.162 2.837 1.928
H -0.499 -0.207 -2.170
H -1.691 -1.377 -1.627
H -0.072 -2.341 -0.035
H 0.090 -3.066 -2.390
H 1.307 -1.809 -2.680
H 2.244 -3.866 -2.083
H 2.193 -1.332 0.203
H 1.717 -0.039 -0.899
H 0.506 -0.692 1.822
H 1.430 0.742 1.399
H -1.579 1.193 2.392
H -1.326 3.188 0.072
H -2.291 3.431 1.599
H 0.773 2.947 1.398
H -0.151 3.171 2.954

Harmonic vibrations (cm^-1): 51, 81, 98, 130, 140, 168, 218, 239, 262, 305, 370, 407, 420, 461, 488, 561, 617, 680, 704, 778, 832, 834, 884, 897, 950, 970, 980, 1028, 1034, 1060, 1074, 1078, 1108, 1117, 1127, 1162, 1177, 1191, 1198, 1225, 1233, 1244, 1282, 1288, 1304, 1311, 1344, 1362, 1381, 1406, 1416, 1459, 1462, 1467, 1476, 1496, 1514, 1525, 1533, 1732, 2992, 2994, 3017, 3026, 3032, 3044, 3092, 3110, 3113, 3134, 3148, 3164, 3237, 3258, 3863
Zero-point energy: 619 kJ/mol
Entropy at 298.15 K (vibrations below 60 cm^-1 counted as 60): 449.0 J/(mol K)
Rotational constants (GHz): 2.168, 0.516, 0.437

NC(=O)C1=C[C@@H]1c1ccc(N)cc1, C10H10N2O

23
C10H10N2O
N 0.828 2.744 1.697
C 1.223 1.824 2.617
O 2.094 2.017 3.440
C 0.470 0.561 2.520
C 0.371 -0.702 2.785
C -0.633 -0.164 1.794
C -0.520 -0.465 0.338
C -1.663 -0.526 -0.457
C -1.585 -0.790 -1.819
C -0.348 -0.999 -2.428
N -0.265 -1.326 -3.784
C 0.803 -0.940 -1.638
C 0.714 -0.675 -0.279
H 0.197 2.482 0.962
H 1.359 3.592 1.617
H 0.761 -1.587 3.253
H -1.655 -0.012 2.132
H -2.634 -0.366 -0.004
H -2.488 -0.840 -2.413
H -1.037 -0.995 -4.337
H 0.616 -1.092 -4.212
H 1.771 -1.106 -2.094
H 1.622 -0.633 0.310

Harmonic vibrations (cm^-1): 28, 37, 48, 116, 168, 212, 263, 270, 282, 307, 382, 412, 417, 454, 504, 538, 578, 625, 628, 653, 686, 705, 745, 784, 806, 832, 844, 856, 925, 954, 973, 1010, 1030, 1056, 1092, 1104, 1141, 1154, 1197, 1254, 1304, 1307, 1343, 1355, 1389, 1474, 1558, 1621, 1632, 1657, 1675, 1759, 1812, 3094, 3164, 3167, 3180, 3183, 3283, 3568, 3597, 3671, 3737
Zero-point energy: 476 kJ/mol
Entropy at 298.15 K (vibrations below 60 cm^-1 counted as 60): 457.6 J/(mol K)
Rotational constants (GHz): 1.896, 0.400, 0.378